Isomers of C7H13ClO, calculated (isolated molecules, 298.15 K, ±0.8 kJ/mol):

| isomer | relative enthalpy (kJ/mol) |
| --- | --- |
| CO[C@@H]1CCCC[C@H]1Cl | 0 |
| CO[C@@H]1CCCC[C@@H]1Cl | 2 |